**Calculated conformers of C[C@@]1(N)[C@@H](CO)[C@@H](O)[C@@H](F)[C@@]1(S)Cl (gas phase, atoms numbered as in the SMILES, hydrogens last, ±0.1 kcal/mol)**

{"conformer": "1", "shape": "C1-C2-N3-H17 -45°; C2-C4-C5-O6 -177°; C4-C5-O6-H22 -73°; C4-C7-O8-H24 147°; C9-C11-S12-H26 -50°; hydrogen bond O6-H···O8 2.07 Å", "relative_energy_kcal_per_mol": 0.00}
{"conformer": "2", "shape": "C1-C2-N3-H17 -52°; C2-C4-C5-O6 -175°; C4-C5-O6-H22 -72°; C4-C7-O8-H24 147°; C9-C11-S12-H26 65°; hydrogen bond O6-H···O8 2.07 Å", "relative_energy_kcal_per_mol": 0.59}
{"conformer": "3", "shape": "C1-C2-N3-H17 -46°; C2-C4-C5-O6 59°; C4-C5-O6-H22 56°; C4-C7-O8-H24 151°; C9-C11-S12-H26 -51°; hydrogen bond O6-H···O8 1.98 Å", "relative_energy_kcal_per_mol": 1.07}
{"conformer": "4", "shape": "C1-C2-N3-H17 -55°; C2-C4-C5-O6 58°; C4-C5-O6-H22 57°; C4-C7-O8-H24 152°; C9-C11-S12-H26 159°; hydrogen bond O6-H···O8 2.01 Å", "relative_energy_kcal_per_mol": 1.58}
{"conformer": "5", "shape": "C1-C2-N3-H17 -56°; C2-C4-C5-O6 -177°; C4-C5-O6-H22 -73°; C4-C7-O8-H24 150°; C9-C11-S12-H26 75°; hydrogen bond O6-H···O8 2.09 Å", "relative_energy_kcal_per_mol": 2.04}